# Computed conformers (gas phase, atoms numbered as in the SMILES, hydrogens last, ±0.1 kcal/mol)

## FC(F)(F)N(c1ccccc1)[C@@H]1C[C@@H]2CCC[C@@H]2CN1

conformer: shape | energy above the lowest (kcal/mol)
1: F1-C2-N5-C6 74°; C2-N5-C6-C7 120°; C2-N5-C12-C13 -150°; N5 on C12 equatorial; C15 on C14 equatorial; C17 on C18 axial | 0.00
2: F1-C2-N5-C6 -45°; C2-N5-C6-C7 -66°; C2-N5-C12-C13 -159° | 0.82
3: F1-C2-N5-C6 60°; C2-N5-C6-C7 93°; C2-N5-C12-C13 81°; N5 on C12 equatorial; C15 on C14 equatorial; C17 on C18 axial | 1.56

## FC(F)(F)N(c1ccccc1)[C@@H]1C[C@@H]2CCC[C@H]2CN1

1: F1-C2-N5-C6 -171°; C2-N5-C6-C7 -79°; C2-N5-C12-C13 -167°; N5 on C12 equatorial; C15 on C14 equatorial; C17 on C18 equatorial | 0.00
2: F1-C2-N5-C6 -170°; C2-N5-C6-C7 97°; C2-N5-C12-C13 -167°; N5 on C12 equatorial; C15 on C14 equatorial; C17 on C18 equatorial | 0.01
3: F1-C2-N5-C6 75°; C2-N5-C6-C7 121°; C2-N5-C12-C13 -147°; N5 on C12 equatorial; C15 on C14 equatorial; C17 on C18 equatorial | 1.59
4: F1-C2-N5-C6 87°; C2-N5-C6-C7 -38°; C2-N5-C12-C13 42°; N5 on C12 equatorial; C15 on C14 equatorial; C17 on C18 equatorial | 2.54
5: F1-C2-N5-C6 164°; C2-N5-C6-C7 -148°; C2-N5-C12-C13 81°; N5 on C12 equatorial; C15 on C14 equatorial; C17 on C18 equatorial | 3.37